Computed geometry of CC(=O)NCC(=O)NCCC(=O)O, C7H12N2O4 (gas phase, Å, at the energy minimum)

Rotational constants (GHz): 1.707, 0.288, 0.274

25
CC(=O)NCC(=O)NCCC(=O)O C7H12N2O4
H 1.50 0.78 1.06
O 0.32 -1.19 -1.10
H -3.59 -2.93 -0.20
C 2.03 2.91 -0.87
O -2.77 -1.35 2.57
O 2.19 3.02 0.32
H 2.65 -0.43 -1.36
H -0.09 -1.18 1.96
H -3.89 -3.54 1.44
C 2.15 1.63 -1.65
C -0.56 -0.72 1.09
N -1.66 -1.50 0.62
C 2.53 0.46 -0.75
H 1.20 1.44 -2.15
H -1.57 -1.89 -0.31
N 1.52 0.19 0.25
O 1.72 3.95 -1.66
H 2.89 1.78 -2.44
H -4.74 -2.10 0.88
C -2.71 -1.78 1.43
C 0.46 -0.60 -0.03
C -3.79 -2.64 0.83
H 1.66 4.73 -1.08
H -0.89 0.28 1.40
H 3.47 0.67 -0.24